Geometry (calculated, gas phase, Å, at the energy minimum)

N[C@H]1C[C@@H](S(=O)(=O)Nc2nccnn2)NC[C@H]1O, C8H14N6O3S

32
N[C@H]1C[C@@H](S(=O)(=O)Nc2nccnn2)NC[C@H]1O
N 1.877 1.736 -2.746
C 0.689 1.518 -1.936
C 1.103 0.792 -0.657
C -0.086 0.613 0.273
S 0.422 -0.033 1.863
O 1.662 0.533 2.279
O -0.721 -0.011 2.713
N 0.826 -1.606 1.493
C -0.075 -2.648 1.363
N 0.387 -3.859 1.701
C -0.491 -4.832 1.545
C -1.780 -4.569 1.081
N -2.155 -3.342 0.746
N -1.279 -2.352 0.875
N -0.722 1.890 0.546
C -1.253 2.470 -0.687
C -0.070 2.803 -1.580
O 0.785 3.730 -0.935
H 1.615 2.098 -3.655
H 2.435 2.458 -2.303
H 0.007 0.876 -2.503
H 1.537 -0.173 -0.914
H 1.867 1.378 -0.144
H -0.785 -0.144 -0.109
H 1.737 -1.862 1.845
H -0.172 -5.835 1.793
H -2.519 -5.346 0.960
H -1.455 1.767 1.234
H -1.797 3.378 -0.434
H -1.933 1.787 -1.213
H -0.416 3.280 -2.498
H 0.761 3.504 0.003

Rotational constants (GHz): 0.768, 0.219, 0.208

N[C@H]1C[C@@H](S(=O)(=O)Nc2nccnn2)NC[C@@H]1O, C8H14N6O3S

32
N[C@H]1C[C@@H](S(=O)(=O)Nc2nccnn2)NC[C@@H]1O
N 3.220 0.001 -0.617
C 1.975 0.387 -1.273
C 0.723 -0.300 -0.732
C -0.502 0.249 -1.445
S -2.026 -0.480 -0.866
O -1.969 -1.883 -1.086
O -3.087 0.320 -1.392
N -2.081 -0.176 0.765
C -1.786 -1.076 1.778
N -2.546 -0.956 2.874
C -2.253 -1.815 3.833
C -1.239 -2.757 3.663
N -0.507 -2.789 2.558
N -0.771 -1.917 1.591
N -0.590 1.683 -1.284
C 0.572 2.355 -1.865
C 1.828 1.896 -1.153
O 2.931 2.554 -1.731
H 3.104 0.023 0.390
H 3.479 -0.946 -0.860
H 2.088 0.159 -2.337
H 0.634 -0.094 0.336
H 0.781 -1.380 -0.857
H -0.495 -0.078 -2.498
H -2.804 0.489 0.999
H -2.829 -1.758 4.746
H -0.994 -3.484 4.422
H -1.441 2.018 -1.717
H 0.693 2.145 -2.936
H 0.451 3.430 -1.743
H 1.738 2.150 -0.087
H 3.701 2.032 -1.476

Rotational constants (GHz): 0.618, 0.252, 0.207

N[C@H]1C[C@H](S(=O)(=O)c2nnno2)C[C@H]1C(=O)c1cnccn1, C11H12N6O4S

34
N[C@H]1C[C@H](S(=O)(=O)c2nnno2)C[C@H]1C(=O)c1cnccn1
N -1.052 -2.107 -2.053
C -1.659 -1.634 -0.814
C -1.093 -2.461 0.337
C 0.344 -1.907 0.492
S 0.725 -1.905 2.216
O -0.012 -0.883 2.888
O 0.745 -3.240 2.717
C 2.434 -1.360 2.203
N 3.200 -1.269 1.164
N 4.405 -0.843 1.699
N 4.350 -0.698 2.932
O 3.013 -1.039 3.339
C 0.347 -0.489 -0.112
C -1.132 -0.241 -0.468
C -1.339 0.812 -1.525
O -1.843 0.581 -2.606
C -0.911 2.213 -1.197
C -0.914 3.194 -2.189
N -0.553 4.451 -1.937
C -0.197 4.713 -0.679
C -0.194 3.737 0.313
N -0.547 2.479 0.060
H -1.320 -3.068 -2.222
H -1.389 -1.553 -2.829
H -2.753 -1.654 -0.819
H -1.094 -3.529 0.136
H -1.678 -2.282 1.240
H 1.083 -2.554 0.026
H 0.716 0.269 0.574
H 0.972 -0.490 -1.001
H -1.632 0.112 0.438
H -1.213 2.945 -3.197
H 0.097 5.729 -0.453
H 0.098 3.973 1.327

Rotational constants (GHz): 0.384, 0.179, 0.139